**Geometry, calculated (gas phase, Å, at the energy minimum)**

O=C(O)OB(OCCC[C@H]1CO1)[C@H]1C[C@@H](B(O)OCCO)CS1, C12H22B2O8S:

45
O=C(O)OB(OCCC[C@H]1CO1)[C@H]1C[C@@H](B(O)OCCO)CS1
O 1.937 -0.449 -3.587
C -3.836 0.827 1.511
C 2.628 -1.679 -3.499
O 4.514 0.901 -1.414
O -1.478 -2.827 -1.150
H -3.400 0.744 0.515
H 1.953 2.462 -0.394
O -0.617 -1.544 -2.771
S 0.353 1.580 1.133
C 1.603 1.456 -0.168
H -1.844 -3.257 -1.931
C 3.845 -1.518 -2.620
H -1.558 -1.267 3.093
O -0.149 -1.119 -0.643
C -2.818 0.403 2.562
C 0.568 -0.200 1.559
H 1.156 1.030 -1.066
B 3.604 0.072 -0.816
H -4.785 2.460 2.652
O 3.414 -1.175 -1.308
B -0.537 -0.890 0.685
H 4.500 -0.745 -3.020
C -2.316 -1.011 2.352
H 1.009 -0.624 -3.392
O -1.795 -1.197 1.036
C 2.027 -0.577 1.200
H 3.289 1.167 1.096
H 2.029 -1.493 0.612
H 1.982 -2.455 -3.082
H -3.579 4.332 1.503
H 2.589 -0.771 2.112
H -3.135 -1.723 2.444
H -1.976 1.099 2.551
C -0.758 -1.798 -1.603
C 2.709 0.553 0.402
H -2.746 3.114 0.404
O -4.857 2.899 0.590
H 4.567 1.759 -0.994
H 0.382 -0.281 2.628
H 2.953 -2.003 -4.492
H -3.260 0.453 3.561
C -4.277 2.245 1.717
C -3.579 3.346 1.057
H 4.392 -2.459 -2.565
H -4.703 0.163 1.541

Rotational constants (GHz): 0.367, 0.137, 0.123

O=C(O)OB(OCCC[C@H]1CO1)[C@@H]1C[C@@H](B(O)OCCO)CS1, C12H22B2O8S:

45
O=C(O)OB(OCCC[C@H]1CO1)[C@@H]1C[C@@H](B(O)OCCO)CS1
O 5.513 -0.824 4.009
H -4.207 3.902 -2.564
H -2.556 0.521 -0.425
H -2.906 -0.806 -3.262
H -3.388 4.302 -4.749
H 3.161 0.139 3.419
O -2.814 -3.659 -0.221
B -1.704 0.722 -3.134
C 4.368 -1.584 3.627
H 0.732 0.161 2.752
C -1.525 0.834 -0.586
H -0.661 1.193 1.373
C -2.102 -3.132 0.572
H 1.161 -0.074 -2.436
C -2.871 3.730 -3.973
C 1.964 -1.593 2.936
H 6.068 -1.876 2.245
H -1.021 -0.881 -1.763
H 1.847 -2.628 3.266
H 0.701 1.609 -2.111
C 5.347 -1.165 2.627
C -0.930 0.205 -1.854
C -2.140 2.583 -4.619
O -2.727 0.024 -3.706
H 2.247 -1.613 1.882
H -1.513 1.921 -0.692
B -0.909 -1.016 1.155
O -3.790 3.184 -3.041
O -1.340 1.926 -3.646
S 1.081 0.364 -0.079
O -1.773 -1.812 0.429
H 5.106 -0.332 1.979
H -2.852 1.890 -5.063
H -1.476 2.965 -5.394
O -1.584 -3.753 1.626
H 0.291 -0.890 4.103
C 0.639 -0.878 3.071
O -0.360 -1.538 2.287
C -0.641 0.427 0.598
H 2.756 -0.861 4.808
H -1.029 -3.134 2.130
C 3.043 -0.893 3.753
C 0.547 0.574 -1.815
H -2.150 4.382 -3.474
H 4.400 -2.617 3.962

Rotational constants (GHz): 0.329, 0.104, 0.086